## Bond dissociation enthalpies (computed, isolated molecules, 298.15 K, some bonds left out, from a machine-learned potential, ±0.5 kcal/mol)

### COCNC(=O)C(N)C(F)(F)F

{"bond": "C-C", "radicals_formed": "COCN[C]=O + N[CH]C(F)(F)F", "bond_dissociation_enthalpy_kcal_per_mol": 78.1}
{"bond": "C-O", "radicals_formed": "C[O] + [CH2]NC(=O)C(N)C(F)(F)F", "bond_dissociation_enthalpy_kcal_per_mol": 82.1}
{"bond": "C-H", "radicals_formed": "COCNC(=O)[C](N)C(F)(F)F + [H]", "bond_dissociation_enthalpy_kcal_per_mol": 84.1}
{"bond": "C-O", "radicals_formed": "[CH3] + NC(C(=O)NC[O])C(F)(F)F", "bond_dissociation_enthalpy_kcal_per_mol": 84.6}
{"bond": "C-C", "radicals_formed": "COCNC(=O)[CH]N + F[C](F)F", "bond_dissociation_enthalpy_kcal_per_mol": 86.3}
{"bond": "C-N", "radicals_formed": "COCNC(=O)[CH]C(F)(F)F + [NH2]", "bond_dissociation_enthalpy_kcal_per_mol": 86.4}
{"bond": "C-H", "radicals_formed": "CO[CH]NC(=O)C(N)C(F)(F)F + [H]", "bond_dissociation_enthalpy_kcal_per_mol": 94.2}
{"bond": "C-H", "radicals_formed": "[CH2]OCNC(=O)C(N)C(F)(F)F + [H]", "bond_dissociation_enthalpy_kcal_per_mol": 96.8}
{"bond": "C-N", "radicals_formed": "[CH2]OC + [NH]C(=O)C(N)C(F)(F)F", "bond_dissociation_enthalpy_kcal_per_mol": 98.4}
{"bond": "C-N", "radicals_formed": "COC[NH] + NC([C]=O)C(F)(F)F", "bond_dissociation_enthalpy_kcal_per_mol": 99.6}
{"bond": "N-H", "radicals_formed": "COCNC(=O)C([NH])C(F)(F)F + [H]", "bond_dissociation_enthalpy_kcal_per_mol": 102.9}
{"bond": "N-H", "radicals_formed": "COC[N]C(=O)C(N)C(F)(F)F + [H]", "bond_dissociation_enthalpy_kcal_per_mol": 110.1}
{"bond": "C-F", "radicals_formed": "COCNC(=O)C(N)[C](F)F + [F]", "bond_dissociation_enthalpy_kcal_per_mol": 126.8}

### CN(C)CNC(=O)COO

{"bond": "O-O", "radicals_formed": "CN(C)CNC(=O)C[O] + [OH]", "bond_dissociation_enthalpy_kcal_per_mol": 43.5}
{"bond": "C-O", "radicals_formed": "[CH2]C(=O)NCN(C)C + [O]O", "bond_dissociation_enthalpy_kcal_per_mol": 67.1}
{"bond": "C-N", "radicals_formed": "C[N]C + [CH2]NC(=O)COO", "bond_dissociation_enthalpy_kcal_per_mol": 75.8}
{"bond": "C-N", "radicals_formed": "[CH3] + C[N]CNC(=O)COO", "bond_dissociation_enthalpy_kcal_per_mol": 79.9}
{"bond": "O-H", "radicals_formed": "CN(C)CNC(=O)CO[O] + [H]", "bond_dissociation_enthalpy_kcal_per_mol": 88.3}
{"bond": "C-N", "radicals_formed": "[CH2]N(C)C + [NH]C(=O)COO", "bond_dissociation_enthalpy_kcal_per_mol": 92.0}
{"bond": "C-H", "radicals_formed": "CN(C)[CH]NC(=O)COO + [H]", "bond_dissociation_enthalpy_kcal_per_mol": 93.4}
{"bond": "C-H", "radicals_formed": "[CH2]N(C)CNC(=O)COO + [H]", "bond_dissociation_enthalpy_kcal_per_mol": 93.6}
{"bond": "C-N", "radicals_formed": "CN(C)C[NH] + O=[C]COO", "bond_dissociation_enthalpy_kcal_per_mol": 98.8}
{"bond": "N-H", "radicals_formed": "CN(C)C[N]C(=O)COO + [H]", "bond_dissociation_enthalpy_kcal_per_mol": 109.6}